Effects of one substituent (computed, gas phase, 298.15 K, ±2 kJ/mol)

**Bond dissociation enthalpy**

substituent: molecule, product, bond dissociation enthalpy (kJ/mol)
ethyl: CCc1cnccc1N(C)C, CCc1[c]nccc1N(C)C + [H], 443.6
aminomethyl: CN(C)c1ccncc1CN, CN(C)c1ccn[c]c1CN + [H], 445.8
vinyl: C=Cc1cnccc1N(C)C, C=Cc1[c]nccc1N(C)C + [H], 447.0
acetoxy: CC(=O)Oc1cnccc1N(C)C, CC(=O)Oc1[c]nccc1N(C)C + [H], 452.7
chloro: CN(C)c1ccncc1Cl, CN(C)c1ccn[c]c1Cl + [H], 453.6

methoxycarbonyl: COC(=O)CC(O)CS, [CH2]C(=O)OC + O[CH]CS, 349.0
hydroxy: OCC(O)CS, [CH2]O + O[CH]CS, 354.1
bromo: OC(CS)CBr, O[CH]CS + [CH2]Br, 360.3
hydroxymethyl: OCCC(O)CS, [CH2]CO + O[CH]CS, 363.0
fluoro: OC(CF)CS, O[CH]CS + [CH2]F, 365.0

**Proton affinity**

substituent: molecule, product, proton affinity (kJ/mol)
bromo: C=CCC(C#N)CBr, C=CCC(C#[NH+])CBr, 797.2
carboxymethyl: C=CCC(C#N)CCC(=O)O, C=CCC(C#[NH+])CCC(=O)O, 809.0
H: C=CCC(C)C#N, C=CCC(C)C#[NH+], 810.9
silyl: C=CCC(C#N)C[SiH3], C=CCC(C#[NH+])C[SiH3], 812.2
trimethylsilyl: C=CCC(C#N)C[Si](C)(C)C, C=CCC(C#[NH+])C[Si](C)(C)C, 827.2